Bond dissociation enthalpies, calculated (isolated molecules, 298.15 K, ±0.02 eV):

CSc1ccc(C(C)(C)C)nc1

| bond | radicals formed | bond dissociation enthalpy (eV) |
| --- | --- | --- |
| C-S | [CH3] (methyl radical) + CC(C)(C)c1ccc([S])cn1 | 2.862 |
| C-C | CSc1ccc([C](C)C)nc1 + [CH3] (methyl radical) | 3.272 |
| C-S | C[S] + CC(C)(C)c1cc[c]cn1 | 3.735 |
| C-H | [CH2]Sc1ccc(C(C)(C)C)nc1 + [H] (hydrogen atom) | 4.056 |
| C-C | CSc1cc[c]nc1 + C[C](C)C (tert-butyl radical) | 4.157 |
| C-H | [CH2]C(C)(C)c1ccc(SC)cn1 + [H] (hydrogen atom) | 4.441 |
| C-H | CSc1[c]nc(C(C)(C)C)cc1 + [H] (hydrogen atom) | 4.547 |
| C-H | CSc1[c]cc(C(C)(C)C)nc1 + [H] (hydrogen atom) | 4.801 |
| C-H | CSc1c[c]c(C(C)(C)C)nc1 + [H] (hydrogen atom) | 4.829 |

CSc1ccc(C(C)=O)cn1

| bond | radicals formed | bond dissociation enthalpy (eV) |
| --- | --- | --- |
| C-S | [CH3] (methyl radical) + CC(=O)c1ccc([S])nc1 | 3.269 |
| C-C | CSc1ccc([C]=O)cn1 + [CH3] (methyl radical) | 3.701 |
| C-S | C[S] + CC(=O)c1cc[c]nc1 | 3.708 |
| C-H | [CH2]Sc1ccc(C(C)=O)cn1 + [H] (hydrogen atom) | 4.112 |
| C-H | [CH2]C(=O)c1ccc(SC)nc1 + [H] (hydrogen atom) | 4.193 |
| C-C | CSc1cc[c]cn1 + C[C]=O (acetyl radical) | 4.321 |
| C-H | CSc1ccc(C(C)=O)[c]n1 + [H] (hydrogen atom) | 4.621 |
| C-H | CSc1c[c]c(C(C)=O)cn1 + [H] (hydrogen atom) | 4.858 |
| C-H | CSc1[c]cc(C(C)=O)cn1 + [H] (hydrogen atom) | 4.926 |

CSc1ccc(C(F)(F)F)cn1

| bond | radicals formed | bond dissociation enthalpy (eV) |
| --- | --- | --- |
| C-S | [CH3] (methyl radical) + FC(F)(F)c1ccc([S])nc1 | 3.290 |
| C-S | C[S] + FC(F)(F)c1cc[c]nc1 | 3.708 |
| C-H | [CH2]Sc1ccc(C(F)(F)F)cn1 + [H] (hydrogen atom) | 4.123 |
| C-H | CSc1ccc(C(F)(F)F)[c]n1 + [H] (hydrogen atom) | 4.710 |
| C-C | CSc1cc[c]cn1 + F[C](F)F | 4.821 |
| C-H | CSc1c[c]c(C(F)(F)F)cn1 + [H] (hydrogen atom) | 4.926 |
| C-H | CSc1[c]cc(C(F)(F)F)cn1 + [H] (hydrogen atom) | 4.949 |
| C-F | CSc1ccc([C](F)F)cn1 + [F] (fluorine atom) | 5.171 |

CSc1ccc(C(F)(F)F)nc1

| bond | radicals formed | bond dissociation enthalpy (eV) |
| --- | --- | --- |
| C-S | [CH3] (methyl radical) + FC(F)(F)c1ccc([S])cn1 | 3.005 |
| C-S | C[S] + FC(F)(F)c1cc[c]cn1 | 3.788 |
| C-H | [CH2]Sc1ccc(C(F)(F)F)nc1 + [H] (hydrogen atom) | 4.106 |
| C-C | CSc1cc[c]nc1 + F[C](F)F | 4.559 |
| C-H | CSc1[c]nc(C(F)(F)F)cc1 + [H] (hydrogen atom) | 4.641 |
| C-H | CSc1[c]cc(C(F)(F)F)nc1 + [H] (hydrogen atom) | 4.870 |
| C-H | CSc1c[c]c(C(F)(F)F)nc1 + [H] (hydrogen atom) | 4.950 |
| C-F | CSc1ccc([C](F)F)nc1 + [F] (fluorine atom) | 5.144 |